Bond strengths, calculated (gas phase, 298.15 K, ±0.02 eV):

CCC1CC(=O)N(C2CC2)C1

bond: radicals formed; bond dissociation enthalpy (eV)
C-C: methyl radical, [CH3] + [CH2]C1CC(=O)N(C2CC2)C1; 3.893
C-C: ethyl radical, [CH2]C + O=C1C[CH]CN1C1CC1; 3.792
C-N: CCC1C[N]C(=O)C1 + [CH]1CC1; 4.457
C-H: [CH2]CC1CC(=O)N(C2CC2)C1 + hydrogen atom, [H]; 4.391
C-H: C[CH]C1CC(=O)N(C2CC2)C1 + hydrogen atom, [H]; 4.293
C-H: CC[C]1CC(=O)N(C2CC2)C1 + hydrogen atom, [H]; 4.202
C-H: CCC1[CH]C(=O)N(C2CC2)C1 + hydrogen atom, [H]; 4.135
C-H: CCC1CC(=O)N([C]2CC2)C1 + hydrogen atom, [H]; 4.388
C-H: CCC1CC(=O)N(C2[CH]C2)C1 + hydrogen atom, [H]; 4.751
C-H: CCC1[CH]N(C2CC2)C(=O)C1 + hydrogen atom, [H]; 4.041

CCC1CC(=O)N(CC)C1

C-C: methyl radical, [CH3] + [CH2]C1CC(=O)N(CC)C1; 3.894
C-C: ethyl radical, [CH2]C + CCN1C[CH]CC1=O; 3.782
C-N: CCC1C[N]C(=O)C1 + ethyl radical, [CH2]C; 4.096
C-C: [CH2]N1CC(CC)CC1=O + methyl radical, [CH3]; 3.580
C-H: [CH2]CC1CC(=O)N(CC)C1 + hydrogen atom, [H]; 4.395
C-H: C[CH]C1CC(=O)N(CC)C1 + hydrogen atom, [H]; 4.312
C-H: CC[C]1CC(=O)N(CC)C1 + hydrogen atom, [H]; 4.199
C-H: CCC1[CH]C(=O)N(CC)C1 + hydrogen atom, [H]; 4.140
C-H: C[CH]N1CC(CC)CC1=O + hydrogen atom, [H]; 4.016
C-H: [CH2]CN1CC(CC)CC1=O + hydrogen atom, [H]; 4.421
C-H: CCC1[CH]N(CC)C(=O)C1 + hydrogen atom, [H]; 3.999